Reaction enthalpies from bond strengths (calculated, gas phase, 298.15 K, bond dissociation enthalpies in kJ/mol, from a machine-learned potential, ±3 kJ/mol):

COC1CCN(Cc2ccccc2)CC1 + hydrogen ([H][H]) → COC1CCN(C)CC1 + benzene (c1ccccc1); broken C-C in COC1CCN(Cc2ccccc2)CC1 399, H-H in hydrogen ([H][H]) 435; formed C-H in COC1CCN(C)CC1 388, C-H in benzene (c1ccccc1) 471; ΔH 834 - 859 = -25 kJ/mol